Enthalpies of isomers, calculated (isolated molecules, 298.15 K)

C8H10ClN (±0.5 kcal/mol):

isomer: ΔH relative to the lowest isomer listed (kcal/mol)
- N#C[C@@H]1C=CCC[C@H]1CCl: 0.0
- N#CCC1=CCC[C@@H]1CCl: 1.4

C8H9ClN4 (±0.2 kcal/mol):

- Cl[C@@H]1CN[C@@H](C#Cn2ccnn2)C1: 0.4
- Cl[C@@H]1CN[C@H](C#Cn2ccnn2)C1: 0.0

C4H7NO2S (±0.18 kcal/mol):

- CS/C=C\C[N+](=O)[O-]: 0.0
- CS/C=C/C[N+](=O)[O-]: 0.4

CHClFNO2 (±0.3 kcal/mol):

- O=[N+]([O-])[C@@H](F)Cl: 8.3
- O=C(O)N(F)Cl: 0.0